Reaction thermochemistry, computed (isolated molecules, 298.15 K, ±0.5 to 1 kcal/mol):

{"reaction": "N#CC1C=CCC1 + [H][H] -> N#CC1CCCC1", "delta_h_kcal_per_mol": -27.7, "gibbs_energy_of_reaction_kcal_per_mol": -19.3}
{"reaction": "N#CCC1=CCCC1 + [H][H] -> N#CCC1CCCC1", "delta_h_kcal_per_mol": -25.8, "gibbs_energy_of_reaction_kcal_per_mol": -17.2}
{"reaction": "N#CCC1=CCCC1c1ccncc1 + ClCl -> N#CCC1=CCCC1c1ccncc1Cl + Cl", "delta_h_kcal_per_mol": -28.4, "gibbs_energy_of_reaction_kcal_per_mol": -27.6}
{"reaction": "N#CCC1CCC=C1N + ClCl -> N#CCC1(Cl)CCC=C1N + Cl", "delta_h_kcal_per_mol": -32.3, "gibbs_energy_of_reaction_kcal_per_mol": -31.5}
{"reaction": "N#CCC1CCC=C1c1ccc(C#N)cc1 + Cl -> N#CCC1CCC(Cl)C1c1ccc(C#N)cc1", "delta_h_kcal_per_mol": -10.9, "gibbs_energy_of_reaction_kcal_per_mol": 0.0}
{"reaction": "N#Cc1ccc(C2=CCCC2C2CCC2)cc1 + O[N+](=O)[O-] -> N#Cc1ccc(C2=CCCC2C2CCC2)cc1[N+](=O)[O-] + O", "delta_h_kcal_per_mol": -24.3, "gibbs_energy_of_reaction_kcal_per_mol": -22.5}
{"reaction": "N#Cc1ccc(C2CCC=C2c2ccco2)cc1 + Cl -> N#Cc1ccc(C2CCC(Cl)C2c2ccco2)cc1", "delta_h_kcal_per_mol": -9.2, "gibbs_energy_of_reaction_kcal_per_mol": 2.0}
{"reaction": "NC(=O)C1C=CCC1 + Br -> NC(=O)C1CCC(Br)C1", "delta_h_kcal_per_mol": -17.2, "gibbs_energy_of_reaction_kcal_per_mol": -6.7}
{"reaction": "NC1=CCCC1 + Cl -> NC1CCCC1Cl", "delta_h_kcal_per_mol": -10.1, "gibbs_energy_of_reaction_kcal_per_mol": 0.9}
{"reaction": "NC1CCC=C1c1cccs1 + O -> NC1CCC(O)C1c1cccs1", "delta_h_kcal_per_mol": -7.4, "gibbs_energy_of_reaction_kcal_per_mol": 4.8}
{"reaction": "NCC1=CCCC1 + O -> NCC1CCCC1O", "delta_h_kcal_per_mol": -9.8, "gibbs_energy_of_reaction_kcal_per_mol": 1.8}
{"reaction": "NCC1C=CCC1 + O -> NCC1CCC(O)C1", "delta_h_kcal_per_mol": -11.3, "gibbs_energy_of_reaction_kcal_per_mol": 0.8}